## Calculated molecules in contact (gas phase, best geometry found, against the relaxed molecules far apart, from a machine-learned potential, ±0.1 kcal/mol)

pair	interaction energy (kcal/mol)
COC(=O)C=O with acetamide, CC(N)=O	-8.9
CSC(=O)CS with acetonitrile, CC#N	-5.5
butane, CCCC with indole, c1ccc2[nH]ccc2c1	-5.1
pyridine, c1ccncc1 with methyl formate, COC=O	-4.2
CP(C)[C@@H](O)S with tetrahydrofuran, C1CCOC1	-5.2
c1cnc[nH]1 with cyclopentane, C1CCCC1	-3.0